# Reaction enthalpies from bond strengths, calculated (gas phase, 298.15 K, bond dissociation enthalpies in kJ/mol, ±2 kJ/mol)

CC(C)(C)c1ccc(C#N)o1 + OO -> CC(C)(C)c1ccc(O)o1 + N#CO
Broken: C-C in CC(C)(C)c1ccc(C#N)o1 583, O-O in OO 210
Formed: C-O in CC(C)(C)c1ccc(O)o1 491, C-O in N#CO 492
ΔH = 793 - 983 = -190 kJ/mol

Fc1ccc(F)cc1 + [H][H] -> Fc1ccccc1 + F
Broken: C-F in Fc1ccc(F)cc1 528, H-H in [H][H] 435
Formed: C-H in Fc1ccccc1 476, F-H in F 570
ΔH = 963 - 1046 = -83 kJ/mol

C1=CN(Cc2ccccc2)C=CN1 + S -> SN1C=CNC=C1 + Cc1ccccc1
Broken: N-C in C1=CN(Cc2ccccc2)C=CN1 148, S-H in S 380
Formed: N-S in SN1C=CNC=C1 120, C-H in Cc1ccccc1 375
ΔH = 528 - 495 = 33 kJ/mol

O=C(O)c1cc([N+](=O)[O-])no1 + C -> Cc1cc([N+](=O)[O-])no1 + O=CO
Broken: C-C in O=C(O)c1cc([N+](=O)[O-])no1 453, C-H in C 438
Formed: C-C in Cc1cc([N+](=O)[O-])no1 480, C-H in O=CO 412
ΔH = 891 - 892 = -1 kJ/mol